# Isomers (computed, isolated molecules, 298.15 K)

## C11H17NO5S (±0.3 kcal/mol)

| isomer | relative enthalpy (kcal/mol) |
| --- | --- |
| C=CN1C[C@H](S(C)(=O)=O)[C@H]2CCO[C@]21C(=O)OC | 0.0 |
| C=CN1C[C@H](S(C)(=O)=O)[C@@H]2CCO[C@@]21C(=O)OC | 1.8 |
| C=CN1C[C@H](S(C)(=O)=O)[C@H]2CCO[C@@]21C(=O)OC | 17.8 |
| C=CN1C[C@H](S(C)(=O)=O)[C@@H]2CCO[C@]21C(=O)OC | 20.6 |

## C6H6O4 (±0.5 kcal/mol)

| isomer | relative enthalpy (kcal/mol) |
| --- | --- |
| O=C/C=C/C(=O)CC(=O)O | 0.0 |
| O=C(O)CC#CCC(=O)O | 3.2 |
| O=CC(C=O)/C=C\C(=O)O | 6.1 |
| COC(=O)C=C=CC(=O)O | 11.8 |
| O=CCC(=O)C(=O)CC=O | 14.9 |
| O=CC(=O)/C=C/[C@H](O)C=O | 27.2 |

## C8H10F3N (±0.2 kcal/mol)

| isomer | relative enthalpy (kcal/mol) |
| --- | --- |
| C#CC/C=C/N(C)CC(F)(F)F | 0.0 |
| C#CC/C=C\N(C)CC(F)(F)F | 3.9 |

## C8H13NO2 (±0.5 kcal/mol)

| isomer | relative enthalpy (kcal/mol) |
| --- | --- |
| CCN1C[C@H](C(C)=O)CC1=O | 0.0 |
| COC(=O)CC(=N)C1CCC1 | 31.5 |
| C=CCOC(=O)[C@H](N)C1CC1 | 42.7 |
| CC(C)(C)CC#CC[N+](=O)[O-] | 104.8 |

## C12H17NO (±0.6 kcal/mol)

| isomer | relative enthalpy (kcal/mol) |
| --- | --- |
| CC(C)c1cccc(CCC(N)=O)c1 | 0.0 |
| CC(C)CCc1cccc(C(N)=O)c1 | 0.9 |
| CCc1cccc(CCNC(C)=O)c1 | 4.5 |
| CCCCc1cccc(NC(C)=O)c1 | 5.2 |
| CC(=O)c1cccc(CCN(C)C)c1 | 29.8 |
| COCc1cccc(/C=C/N(C)C)c1 | 52.4 |

## C8H13O3P (±0.2 kcal/mol)

| isomer | relative enthalpy (kcal/mol) |
| --- | --- |
| CP(C)[C@H]1C(=O)OC[C@@H]1[C@H]1CO1 | 0.0 |
| CP(C)[C@H]1C(=O)OC[C@@H]1[C@@H]1CO1 | 0.5 |
| CP(C)[C@H]1C(=O)OC[C@H]1[C@H]1CO1 | 1.7 |
| CP(C)[C@H]1C(=O)OC[C@H]1[C@@H]1CO1 | 1.7 |

## C10H13N (±0.2 kcal/mol)

| isomer | relative enthalpy (kcal/mol) |
| --- | --- |
| CC/C=C/c1cccc(N)c1 | 0.0 |
| CC/C=C\c1cccc(N)c1 | 1.9 |

## C10H9NOS (±0.2 kcal/mol)

| isomer | relative enthalpy (kcal/mol) |
| --- | --- |
| C=C/C=C(\S)C(=O)c1ccncc1 | 0.0 |
| C=C/C=C(/S)C(=O)c1ccncc1 | 4.1 |